**Computed conformers (gas phase, atoms numbered as in the SMILES, hydrogens last, machine-learned potential, ±0.4 kJ/mol)**

CC(=O)C/N=C\P(C)C:

{"conformer": "1", "shape": "C1-C2-C4-N5 156°; C2-C4-N5-C6 76°; N5-C6-P7-C8 -122°", "energy_above_the_lowest_kj_per_mol": 0.0}
{"conformer": "2", "shape": "C1-C2-C4-N5 -46°; C2-C4-N5-C6 -111°; N5-C6-P7-C8 174°", "energy_above_the_lowest_kj_per_mol": 1.1}
{"conformer": "3", "shape": "C1-C2-C4-N5 59°; C2-C4-N5-C6 112°; N5-C6-P7-C8 -76°", "energy_above_the_lowest_kj_per_mol": 1.2}

CC(=O)NN1C[C@@H](OC(C)=O)CC1=O:

{"conformer": "1", "shape": "C1-C2-N4-N5 166°; C2-N4-N5-C6 83°; C6-C7-O8-C9 -79°; C7-O8-C9-C10 -179°", "energy_above_the_lowest_kj_per_mol": 0.0}
{"conformer": "2", "shape": "C1-C2-N4-N5 165°; C2-N4-N5-C6 83°; C6-C7-O8-C9 -168°; C7-O8-C9-C10 180°", "energy_above_the_lowest_kj_per_mol": 0.9}
{"conformer": "3", "shape": "C1-C2-N4-N5 -165°; C2-N4-N5-C6 -79°; C6-C7-O8-C9 -70°; C7-O8-C9-C10 172°", "energy_above_the_lowest_kj_per_mol": 2.8}
{"conformer": "4", "shape": "C1-C2-N4-N5 168°; C2-N4-N5-C6 77°; C6-C7-O8-C9 -170°; C7-O8-C9-C10 179°", "energy_above_the_lowest_kj_per_mol": 7.2}

O=C(O)C[C@@H]1CC[C@@H]1C1CC1:

{"conformer": "1", "shape": "O1-C2-O3-H12 1°; O1-C2-C4-C5 34°; C2-C4-C5-C6 176°; C7-C8-C9-C10 165°", "energy_above_the_lowest_kj_per_mol": 0.0}
{"conformer": "2", "shape": "O1-C2-O3-H12 0°; O1-C2-C4-C5 -135°; C2-C4-C5-C6 171°; C7-C8-C9-C10 97°", "energy_above_the_lowest_kj_per_mol": 0.9}
{"conformer": "3", "shape": "O1-C2-O3-H12 0°; O1-C2-C4-C5 -2°; C2-C4-C5-C6 175°; C7-C8-C9-C10 48°", "energy_above_the_lowest_kj_per_mol": 0.9}
{"conformer": "4", "shape": "O1-C2-O3-H12 -1°; O1-C2-C4-C5 -6°; C2-C4-C5-C6 -76°; C7-C8-C9-C10 165°", "energy_above_the_lowest_kj_per_mol": 1.2}
{"conformer": "5", "shape": "O1-C2-O3-H12 -1°; O1-C2-C4-C5 -4°; C2-C4-C5-C6 -76°; C7-C8-C9-C10 -29°", "energy_above_the_lowest_kj_per_mol": 3.8}

O=C(O)C[C@@H]1CC[C@H]1C1CC1:

{"conformer": "1", "shape": "O1-C2-O3-H12 1°; O1-C2-C4-C5 -116°; C2-C4-C5-C6 170°; C7-C8-C9-C10 -90°", "energy_above_the_lowest_kj_per_mol": 0.0}
{"conformer": "2", "shape": "O1-C2-O3-H12 0°; O1-C2-C4-C5 -5°; C2-C4-C5-C6 -71°; C7-C8-C9-C10 -93°", "energy_above_the_lowest_kj_per_mol": 0.7}
{"conformer": "3", "shape": "O1-C2-O3-H12 0°; O1-C2-C4-C5 50°; C2-C4-C5-C6 178°; C7-C8-C9-C10 -92°", "energy_above_the_lowest_kj_per_mol": 1.1}
{"conformer": "4", "shape": "O1-C2-O3-H12 0°; O1-C2-C4-C5 -4°; C2-C4-C5-C6 -70°; C7-C8-C9-C10 38°", "energy_above_the_lowest_kj_per_mol": 3.3}
{"conformer": "5", "shape": "O1-C2-O3-H12 0°; O1-C2-C4-C5 -3°; C2-C4-C5-C6 55°; C7-C8-C9-C10 -94°", "energy_above_the_lowest_kj_per_mol": 4.2}